# Geometry (calculated, isolated molecules, Å, at the energy minimum)

17
C6H9ClS
C -0.19 1.36 0.15
C -0.65 -1.07 -0.65
C -1.68 -1.91 0.07
H 1.72 2.50 -0.29
H -2.33 -2.42 -0.63
C 1.32 1.67 0.28
H -0.88 1.73 0.91
H 2.41 -0.32 0.21
H 0.15 -0.49 1.23
H 1.68 0.22 -1.32
C 1.60 0.24 -0.23
H -1.17 -2.63 0.71
H -0.56 1.62 -0.84
Cl -2.70 -0.90 1.14
S -0.49 -1.22 -2.26
C 0.17 -0.15 0.19
H 1.60 1.78 1.33
SMILES: S=C(CCl)C1CCC1